**Computed geometry (gas phase, Å, at the energy minimum)**

14
C5H5F3O
C -1.3427 1.1055 1.2009
C 0.6232 -0.7726 -1.1223
H 2.6925 -0.0970 -1.2793
F -1.6273 1.8171 0.1076
C 1.9171 -0.6759 -1.8121
F -2.4600 1.0221 1.9282
O 2.1459 -1.1840 -2.8858
H 1.2802 0.3370 0.5214
H -1.5946 -0.7925 0.3111
C 0.4525 -0.2024 0.0732
H -0.1640 -1.3219 -1.6227
F -0.4528 1.8089 1.9130
C -0.8162 -0.2659 0.8590
H -0.6538 -0.7785 1.8078

Structure: O=C/C=C/CC(F)(F)F

31
C11H18O2
C 1.0424 3.7642 -0.8262
H 0.0038 -3.3359 -0.5852
H -2.2428 -4.2456 0.0292
H 1.8322 2.2599 0.5534
H -0.2673 1.0071 1.2539
H -2.2807 -1.8445 -0.6607
H -2.8561 -1.5276 0.9891
H 0.4462 -3.6815 1.0992
C 1.5404 2.3418 -0.4938
C -0.3837 3.2945 -0.4663
C 0.0867 1.8404 -0.6905
H 3.2424 -1.1400 -0.4230
H -0.0026 -0.8630 -1.1406
C 0.1043 -0.6319 -0.0783
H -0.0635 1.5683 -1.7390
H 2.3220 1.9105 -1.1163
C -0.2828 -3.1919 0.4575
H -1.9806 -3.7607 1.7137
O 2.3361 -1.1152 -0.7578
H -1.2158 3.6605 -1.0643
C -0.4667 0.7558 0.2087
C -2.0833 -2.0151 0.3990
C -0.6068 -1.7056 0.7316
H 1.4625 4.5943 -0.2636
C 1.5713 -0.6851 0.2685
C -1.7794 -3.5043 0.6751
H -0.4922 -1.4865 1.7949
O 2.0370 -0.4108 1.3449
H 1.1286 3.9759 -1.8910
H -1.5525 0.7059 0.0887
H -0.5991 3.4661 0.5893

Structure: O=C(O)[C@H](CC1CCC1)C1CCC1